**Conformers of COC(=O)c1ccc2cccc(S)c2c1 (calculated, isolated molecules, atoms numbered as in the SMILES, hydrogens last, machine-learned potential, ±0.4 kJ/mol)**

conformer	shape	energy above the lowest (kJ/mol)
1	C1-O2-C3-O4 0°; O2-C3-C5-C6 -179°; C11-C12-S13-H24 -1°	0.00
2	C1-O2-C3-O4 1°; O2-C3-C5-C6 -179°; C11-C12-S13-H24 131°	1.31
3	C1-O2-C3-O4 0°; O2-C3-C5-C6 -1°; C11-C12-S13-H24 0°	1.36
4	C1-O2-C3-O4 0°; O2-C3-C5-C6 -2°; C11-C12-S13-H24 -135°	2.15